## Computed tautomers (gas phase, 298.15 K, ±3 kJ/mol)

| tautomer A | tautomer B | ΔH (A to B) (kJ/mol) | ΔG (A to B) (kJ/mol) | B at equilibrium (%) |
| --- | --- | --- | --- | --- |
| O=S(=O)(CC1CC1)NC=[N+]([O-])O | O=[N+]([O-])CNS(=O)(=O)CC1CC1 | -43.5 | -43.0 | >99 |
| CN(C)CCC=[N+]([O-])O | CN(C)CCC[N+](=O)[O-] | -50.3 | -48.7 | >99 |
| CSC(CCc1ccccc1)C(O)=NC[N+](=O)[O-] | CSC(CCc1ccccc1)C(=O)NC[N+](=O)[O-] | -55.8 | -57.5 | >99 |
| CSC(CCc1ccccc1)C(O)=NC=[N+]([O-])O | CSC(CCc1ccccc1)C(=O)NC[N+](=O)[O-] | -79.8 | -82.9 | >99 |
| CSC(CCc1ccccc1)=C(O)NC[N+](=O)[O-] | CSC(CCc1ccccc1)C(=O)NC[N+](=O)[O-] | -78.1 | -76.9 | >99 |
| CSC(CCc1ccccc1)C(=O)NC=[N+]([O-])O | CSC(CCc1ccccc1)C(=O)NC[N+](=O)[O-] | -57.1 | -56.2 | >99 |
| C=C(O)OOC(=O)Cc1ccc([N+](=O)[O-])cc1 | CC(=O)OOC(=O)Cc1ccc([N+](=O)[O-])cc1 | -99.1 | -102.9 | >99 |
| CC(=O)OOC(O)=Cc1ccc([N+](=O)[O-])cc1 | CC(=O)OOC(=O)Cc1ccc([N+](=O)[O-])cc1 | -66.8 | -67.8 | >99 |